Electron affinities of radicals, calculated (isolated molecules, 298.15 K, machine-learned potential, ±2 kJ/mol)

radical: anion, electron affinity (kJ/mol)
- [NH]c1ncccc1C(F)(F)F: [NH-]c1ncccc1C(F)(F)F, 248.7
- COC(=O)c1nccc(C([O])=O)n1: COC(=O)c1nccc(C(=O)[O-])n1, 390.7
- [O]CC=CC(=O)c1ccc([N+](=O)[O-])cc1: O=C(C=CC[O-])c1ccc([N+](=O)[O-])cc1, 266.9
- [NH]c1cc(-c2ccccc2)ccn1: [NH-]c1cc(-c2ccccc2)ccn1, 206.8
- [CH2]S(=O)(=O)N=CC=CC(=O)OC: [CH2-]S(=O)(=O)N=CC=CC(=O)OC, 258.2
- [C]#Cc1cccc(C(=O)OCF)c1: [C-]#Cc1cccc(C(=O)OCF)c1, 336.3
- C=C[CH]C(=O)C=CCc1ccccc1: C=C[CH-]C(=O)C=CCc1ccccc1, 200.5
- [CH2]S(=O)C1=CC2CCC1C2: [CH2-]S(=O)C1=CC2CCC1C2, 183.1